Distorted molecules, calculated positions (Å), displacements from the relaxed shape (Å), forces (eV/Å, ±0.009) and work on the way back, half of force times distance (eV). Atoms in the order of the SMILES, hydrogens last

C=C[C@H](CC(=O)O)O/C=C\Cc1ccccc1:

atom x y z dx dy dz Fx Fy Fz work
C1 4.080 1.698 -1.504 0.019 -0.033 -0.062 0.766 3.175 -0.602 0.026
C2 3.321 0.687 -1.059 -0.069 -0.013 -0.125 2.031 -0.459 0.588 0.104
C3 2.069 0.819 -0.249 -0.023 -0.028 -0.040 0.143 -0.744 0.874 0.009
C4 2.200 0.311 1.227 0.042 -0.058 -0.006 -3.001 7.436 -0.600 0.277
C5 0.771 0.647 1.830 -0.023 0.084 -0.018 2.883 -8.657 0.229 0.399
O6 0.133 1.561 1.886 -0.114 -0.073 -0.043 -3.466 9.111 -0.571 0.123
O7 0.219 -0.490 2.334 -0.028 0.095 0.071 -0.524 -2.319 0.564 0.083
O8 1.021 -0.019 -0.808 -0.058 -0.051 0.005 1.655 1.744 0.018 0.092
C9 0.563 0.608 -1.919 0.069 0.056 0.007 -10.628 -11.929 2.809 0.691
C10 -0.741 -0.082 -2.385 -0.126 -0.082 0.033 7.382 5.043 1.737 0.643
C11 -1.352 -1.213 -1.834 -0.087 -0.011 -0.037 3.045 0.407 6.189 0.249
C12 -1.975 -1.032 -0.417 -0.050 -0.055 0.032 -0.623 5.317 0.240 0.127
C13 -2.292 -2.074 0.392 -0.046 0.013 0.055 0.699 -1.272 -1.496 0.065
C14 -2.956 -1.888 1.556 -0.103 0.046 -0.020 1.361 -1.017 2.385 0.117
C15 -2.993 -0.546 2.087 0.159 0.113 0.033 -5.094 -11.045 7.760 0.901
C16 -2.857 0.416 1.330 -0.019 -0.034 0.051 1.389 6.831 -4.578 0.246
C17 -2.335 0.321 0.096 -0.107 0.031 0.060 1.614 -5.269 -2.810 0.252
H18 5.215 1.747 -1.962 0.213 0.151 -0.006 -3.272 -0.752 1.224 0.409
H19 3.600 2.766 -1.396 -0.086 0.024 -0.046 1.106 -1.968 -0.343 0.063
H20 3.836 -0.280 -1.029 0.070 0.032 0.007 -0.662 -0.045 -0.176 0.025
H21 1.694 1.855 -0.222 -0.072 -0.035 -0.004 0.270 -0.256 -0.021 0.005
H22 2.829 0.986 1.816 -0.052 0.013 0.037 0.525 -0.510 -0.327 0.023
H23 2.344 -0.643 1.312 -0.107 0.034 0.041 1.204 -5.320 0.464 0.145
H24 -0.775 -0.470 2.568 -0.100 -0.072 0.067 2.231 0.789 -0.724 0.164
H25 0.924 1.331 -2.368 -0.055 -0.083 0.000 3.838 6.847 -3.821 0.390
H26 -1.011 0.463 -3.182 0.032 0.014 0.121 -1.811 1.268 -2.984 0.201
H27 -0.528 -1.851 -1.516 -0.011 0.138 0.152 -0.145 -1.054 -0.798 0.133
H28 -2.120 -1.590 -2.297 -0.106 0.010 0.188 -3.450 -2.530 -3.405 0.150
H29 -1.907 -3.024 0.050 0.096 0.054 0.072 -0.551 -0.547 0.177 0.035
H30 -3.102 -2.876 2.111 -0.015 -0.070 -0.061 -0.233 1.950 -0.142 0.062
H31 -3.609 -0.565 3.092 0.018 -0.030 0.074 1.621 0.789 -1.815 0.064
H32 -3.106 1.337 1.671 -0.058 -0.109 0.026 -0.502 2.888 0.958 0.130
H33 -2.052 1.072 -0.544 -0.090 -0.090 0.002 0.201 2.097 -1.000 0.104

Sum of the work: 6.508 eV. Energy above the relaxed shape: 6.539 eV

CC#CNC(N)=S:

atom x y z dx dy dz Fx Fy Fz work
C1 -2.171 1.539 0.812 -0.010 0.057 0.027 1.131 -1.875 -3.522 0.107
C2 -1.173 0.717 0.044 -0.032 -0.048 0.019 2.233 -1.218 -1.539 0.021
C3 -0.343 0.095 -0.654 -0.032 -0.085 -0.027 -2.414 2.122 2.413 0.084
N4 0.639 -0.541 -1.319 -0.004 -0.052 -0.012 -0.790 0.679 -2.232 0.003
C5 1.734 -1.105 -0.729 0.045 0.053 -0.010 -0.455 -0.936 0.562 0.038
N6 1.736 -1.092 0.627 0.022 0.002 0.007 -1.332 1.319 -1.731 0.019
S7 2.827 -1.945 -1.618 0.020 0.016 0.019 0.564 -0.015 -0.341 -0.002
H8 -2.996 1.580 0.127 0.048 -0.056 -0.041 -0.657 0.557 -0.112 0.029
H9 -2.463 0.967 1.601 -0.001 0.056 -0.060 -0.843 -1.137 2.517 0.107
H10 -1.787 2.469 1.047 0.012 0.015 -0.066 0.563 1.759 0.574 0.002
H11 0.559 -0.523 -2.380 -0.062 0.008 -0.069 0.655 -0.336 2.210 0.098
H12 2.432 -1.608 1.052 -0.014 -0.024 -0.045 1.381 -0.917 1.032 0.022
H13 1.020 -0.606 1.132 0.024 0.007 0.000 -0.036 -0.002 0.167 0.000

Sum of the work: 0.528 eV. Energy above the relaxed shape: 0.532 eV